**Tautomeric equilibria, computed (isolated molecules, 298.15 K, ±0.2 to 0.6 kcal/mol)**

tautomer A	tautomer B	ΔH (A to B) (kcal/mol)	ΔG (A to B) (kcal/mol)	B at equilibrium (%)
CC(=O)C(N)C(=O)OCC(C)(C)C	C=C(O)C(N)C(=O)OCC(C)(C)C	9.8	10.5	<1
CC(=O)C(N)C(=O)OCC(C)(C)C	CC(O)=C(N)C(=O)OCC(C)(C)C	-0.9	-0.8	78
CC(=O)C(N)C(=O)OCC(C)(C)C	CC(O)C(=N)C(=O)OCC(C)(C)C	6.6	7.0	<1
C=CC(F)OC=CS	C=CC(F)OCC=S	5.1	5.5	<1
O=CCO	OC=CO	7.4	6.9	<1